## Computed bond dissociation enthalpy by substituent (gas phase, 298.15 K, ±0.02 eV)

| substituent | molecule | product | bond dissociation enthalpy (eV) |
| --- | --- | --- | --- |
| ethynyl | C#CCNc1cccc(S)c1 | C#C[CH]Nc1cccc(S)c1 + [H] | 3.476 |
| carbamoyl | NC(=O)CNc1cccc(S)c1 | NC(=O)[CH]Nc1cccc(S)c1 + [H] | 3.750 |
| methylthio | CSCNc1cccc(S)c1 | CS[CH]Nc1cccc(S)c1 + [H] | 3.804 |
| mercapto | SCNc1cccc(S)c1 | S[CH]Nc1cccc(S)c1 + [H] | 3.869 |
| hydroxymethyl | OCCNc1cccc(S)c1 | OC[CH]Nc1cccc(S)c1 + [H] | 3.908 |
| aminomethyl | NCCNc1cccc(S)c1 | NC[CH]Nc1cccc(S)c1 + [H] | 3.911 |
| dimethylamino | CN(C)CNc1cccc(S)c1 | CN(C)[CH]Nc1cccc(S)c1 + [H] | 3.934 |
| benzyl | Sc1cccc(NCCc2ccccc2)c1 | Sc1cccc(N[CH]Cc2ccccc2)c1 + [H] | 3.970 |
| isopropyl | CC(C)CNc1cccc(S)c1 | CC(C)[CH]Nc1cccc(S)c1 + [H] | 3.983 |
| methoxy | COCNc1cccc(S)c1 | CO[CH]Nc1cccc(S)c1 + [H] | 4.057 |
| chloro | Sc1cccc(NCCl)c1 | Sc1cccc(N[CH]Cl)c1 + [H] | 4.111 |
| bromo | Sc1cccc(NCBr)c1 | Sc1cccc(N[CH]Br)c1 + [H] | 4.175 |